Calculated conformers of O=C(C(=O)c1ccc(F)cc1)c1ccncc1 (isolated molecules, atoms numbered as in the SMILES, hydrogens last, ±0.4 kJ/mol)

conformer	shape	energy above the lowest (kJ/mol)
1	O1-C2-C3-O4 -123°; C2-C3-C5-C6 4°; O1-C2-C12-C13 0°	0.0
2	O1-C2-C3-O4 179°; C2-C3-C5-C6 -1°; O1-C2-C12-C13 1°	15.7